# Enthalpies of isomers, computed (gas phase, 298.15 K)

## C17H20N2O2S (±4 kJ/mol)

isomer	relative enthalpy (kJ/mol)
Cc1nc(SCOC(=O)c2ccc3c(c2)CCCC3)[nH]c1C	0.0
CC(C)(C)N(/C=C/c1ccccc1)S(=O)(=O)c1ccccn1	191.9
S[C@H]1CCC[C@@H]2OCC[C@]2(Cc2cccc3cnncc23)O1	209.4
N#C[C@H]1CC[C@]2(/C=N/O)[C@@H](COc3ccccc3)CCS[C@H]12	279.0
O=S(=O)(C#Cc1cnc2c(c1)CC2)N[C@H]1C[C@@H]2CCCC[C@@H]21	453.6

## C13H21NS3 (±1.1 kJ/mol)

isomer	relative enthalpy (kJ/mol)
CSCC[C@H]1C[C@@H](SC)Cc2c1csc2CN	0.0
CSCC[C@H]1C[C@H](SC)Cc2c1csc2CN	1.5

## C7H10N2S (±1.9 kJ/mol)

isomer	relative enthalpy (kJ/mol)
CC(C)c1ccnc(S)n1	0.0
c1nc2c(s1)CCCCN2	19.8
CSc1ncccc1CN	30.4
CSc1cc(CN)ccn1	31.7
c1nc2c(s1)NCCCC2	37.4
CSc1cnccc1CN	50.3
CN(C)c1ncccc1S	56.7
N=C(CCN)c1cccs1	62.0
CSc1nc(C2CC2)c[nH]1	97.6
CCc1ccc(SC)nn1	108.3
C[C@H](CS)c1ccnnc1	123.4
C#CCNC(=S)NC(=C)C	222.3

## C18H25NS (±1.3 kJ/mol)

isomer	relative enthalpy (kJ/mol)
c1ccc(C[C@]23CCCC[C@]24CCC[C@H]4NCS3)cc1	0.0
c1ccc(C[C@]23CCCC[C@]24CCC[C@@H]4NCS3)cc1	8.0
c1ccc(C[C@]23CCCC[C@@]24CCC[C@H]4NCS3)cc1	26.7
c1ccc(C[C@]23CCCC[C@@]24CCC[C@@H]4NCS3)cc1	110.4

## C7H13NO (±1.7 kJ/mol)

isomer	relative enthalpy (kJ/mol)
CC(C)[C@H]1CNC(=O)C1	0.0
CC[C@H]1CCNC(=O)C1	2.5
CC(=O)NCC1CCC1	93.5
CCC(=O)/C=C/CCN	122.1
C=CCC/C(O)=C/CN	162.8
C=CC[C@H](O)/C=C/CN	200.7
COC/N=C/CC1CC1	261.9
C#C[C@H](CO)CN(C)C	290.8

## C10H16N2O2S3 (±1.1 kJ/mol)

isomer	relative enthalpy (kJ/mol)
NC[C@H](Oc1cncs1)S[C@@H]1CS[C@H]1CCO	0.0
NC[C@H](Oc1cncs1)S[C@H]1CS[C@@H]1CCO	4.7
NC[C@H](Oc1cncs1)S[C@H]1CS[C@H]1CCO	9.4
NC[C@H](Oc1cncs1)S[C@@H]1CS[C@@H]1CCO	10.5